# Conformers of C(#C[C@@H]1CCC[C@@H]2NCC[C@H]12)c1ccccc1 (computed, isolated molecules, atoms numbered as in the SMILES, hydrogens last, ±0.4 kJ/mol)

conformer,shape,relative energy (kJ/mol)
1,C2 on C3 equatorial; N8 on C7 equatorial; C10 on C11 axial,0.0
2,C2 on C3 equatorial; N8 on C7 equatorial; C10 on C11 axial,1.4
3,C2 on C3 axial; N8 on C7 axial; C10 on C11 equatorial,3.6
4,differs in other angles,10.2
5,differs in other angles,14.4